Computed positions (Å) and forces (eV/Å, ±0.009), distorted molecules. Atoms in the order of the SMILES, hydrogens last

COC[C@](O)(OC)c1ccc(F)cc1:

Energy above the relaxed shape: 0.476 eV

atom,x (Å),y (Å),z (Å),Fx (eV/Å),Fy (eV/Å),Fz (eV/Å)
C1,-0.571,0.150,3.648,0.016,-0.597,-1.387
O2,-0.260,-0.956,2.732,0.597,0.591,3.245
C3,-0.678,-0.771,1.462,-1.577,-1.211,-1.454
C4,0.382,-0.138,0.599,-0.446,0.181,-0.767
O5,1.581,-0.775,0.798,0.927,-0.568,1.572
O6,0.426,1.244,0.973,0.033,-0.892,0.049
C7,1.481,1.943,0.350,-1.684,1.726,-0.764
C8,-0.002,-0.330,-0.859,-0.099,1.343,-0.853
C9,-0.949,0.554,-1.434,0.788,-1.321,1.528
C10,-1.328,0.354,-2.734,-2.903,2.777,-0.852
C11,-0.779,-0.589,-3.507,1.752,-2.326,-1.364
F12,-1.105,-0.738,-4.825,-0.163,0.306,0.919
C13,0.205,-1.451,-3.007,-0.104,0.355,-0.142
C14,0.611,-1.277,-1.689,-0.192,-0.136,0.508
H15,-0.260,-0.142,4.630,0.306,-0.217,0.347
H16,-0.066,1.049,3.300,-0.016,0.012,0.172
H17,-1.648,0.308,3.651,-0.054,0.021,-0.053
H18,-0.913,-1.815,1.083,0.312,1.230,-0.004
H19,-1.602,-0.186,1.420,0.005,0.050,-0.155
H20,1.623,-1.023,1.762,-0.169,0.414,-1.271
H21,1.301,1.980,-0.738,0.219,0.015,0.280
H22,2.426,1.531,0.534,1.287,-0.632,0.429
H23,1.400,2.978,0.739,0.276,-0.626,-0.222
H24,-1.401,1.301,-0.794,-0.025,0.090,-0.245
H25,-2.143,0.994,-3.184,1.095,-0.701,0.517
H26,0.655,-2.201,-3.652,-0.089,0.204,0.133
H27,1.398,-1.879,-1.254,-0.090,-0.087,-0.167

O=C(O)[C@H](CCF)c1cccs1:

Energy above the relaxed shape: 6.411 eV

atom,x (Å),y (Å),z (Å),Fx (eV/Å),Fy (eV/Å),Fz (eV/Å)
O1,0.608,-1.069,2.793,-2.166,0.047,-1.155
C2,-0.167,-1.188,1.860,-0.011,-2.143,-0.832
O3,-1.444,-1.901,1.883,3.661,2.781,-4.967
C4,0.201,-0.891,0.333,-2.585,1.230,3.043
C5,1.712,-0.715,0.378,-6.077,9.941,-6.731
C6,2.153,-0.311,-1.031,2.331,-2.105,-3.300
F7,1.889,-1.437,-1.873,-1.327,-0.606,-0.133
C8,-0.547,0.506,0.048,-1.135,-5.268,-1.734
C9,-1.518,0.481,-1.016,4.480,13.732,10.831
C10,-1.904,1.838,-1.225,0.867,-0.430,3.756
C11,-1.420,2.617,-0.073,-6.148,3.587,-7.527
S12,-0.590,1.898,0.981,4.296,-3.239,3.860
H13,-1.630,-2.055,2.730,-1.192,-1.050,5.542
H14,-0.346,-1.790,-0.209,1.702,2.142,0.538
H15,2.028,0.120,0.843,0.746,2.073,3.094
H16,2.087,-1.500,0.461,6.408,-11.972,2.710
H17,3.201,-0.247,-1.538,-0.552,0.649,2.907
H18,1.697,0.497,-1.526,-1.361,1.199,0.139
H19,-1.623,-0.149,-1.594,-1.848,-11.413,-9.761
H20,-2.674,2.109,-1.896,-0.343,0.787,-0.605
H21,-1.780,3.630,0.020,0.254,0.058,0.325